## Computed bond strengths (isolated molecules, 298.15 K, from a machine-learned potential, ±0.5 kcal/mol)

### C#CC1CCCC(C#N)N1

| bond | radicals formed | bond dissociation enthalpy (kcal/mol) |
| --- | --- | --- |
| C-H | [C]#CC1CCCC(C#N)N1 + hydrogen atom, [H] | 132.6 |
| C-C | [C]#C + N#CC1CCC[CH]N1 | 117.2 |
| C-C | C#CC1CCC[CH]N1 + [C]#N | 112.3 |
| C-H | C#CC1[CH]CCC(C#N)N1 + hydrogen atom, [H] | 101.3 |
| C-H | C#CC1CC[CH]C(C#N)N1 + hydrogen atom, [H] | 101.3 |
| C-H | C#CC1C[CH]CC(C#N)N1 + hydrogen atom, [H] | 99.7 |
| N-H | C#CC1CCCC(C#N)[N]1 + hydrogen atom, [H] | 98.2 |
| C-H | C#CC1CCC[C](C#N)N1 + hydrogen atom, [H] | 83.3 |
| C-H | C#C[C]1CCCC(C#N)N1 + hydrogen atom, [H] | 82.7 |

### O=[N+]([O-])c1ncc(C2CC2)cn1

| bond | radicals formed | bond dissociation enthalpy (kcal/mol) |
| --- | --- | --- |
| C-C | O=[N+]([O-])c1nc[c]cn1 + [CH]1CC1 | 116.7 |
| C-H | O=[N+]([O-])c1ncc(C2[CH]C2)cn1 + hydrogen atom, [H] | 108.8 |
| C-H | O=[N+]([O-])c1n[c]c(C2CC2)cn1 + hydrogen atom, [H] | 106.8 |
| C-H | O=[N+]([O-])c1ncc([C]2CC2)cn1 + hydrogen atom, [H] | 97.8 |
| C-N | O=[N+][O-] + [c]1ncc(C2CC2)cn1 | 64.6 |

### [C-]#[N+]COC(F)(F)F

| bond | radicals formed | bond dissociation enthalpy (kcal/mol) |
| --- | --- | --- |
| C-F | [C-]#[N+]CO[C](F)F + fluorine atom, [F] | 127.4 |
| C-O | [C-]#[N+]C[O] + F[C](F)F | 101.1 |
| C-H | [C-]#[N+][CH]OC(F)(F)F + hydrogen atom, [H] | 94.2 |
| C-O | [C-]#[N+][CH2] + [O]C(F)(F)F | 88.0 |

### C=CC=C(C=O)S(C)=O

| bond | radicals formed | bond dissociation enthalpy (kcal/mol) |
| --- | --- | --- |
| C-C | vinyl radical, [CH]=C + [CH]=C(C=O)S(C)=O | 115.6 |
| C-H | [CH]=CC=C(C=O)S(C)=O + hydrogen atom, [H] | 112.6 |
| C-H | [CH2]S(=O)C(C=O)=CC=C + hydrogen atom, [H] | 102.0 |
| C-H | C=C[C]=C(C=O)S(C)=O + hydrogen atom, [H] | 101.4 |
| C-H | C=[C]C=C(C=O)S(C)=O + hydrogen atom, [H] | 96.5 |
| C-C | C=CC=[C]S(C)=O + formyl radical, [CH]=O | 94.3 |
| C-H | C=CC=C([C]=O)S(C)=O + hydrogen atom, [H] | 88.6 |
| C-S | C=CC=[C]C=O + C[S]=O | 65.4 |
| C-S | C=CC=C(C=O)[S]=O + methyl radical, [CH3] | 52.4 |

### O=P(O)(O)OCC(O)CCO

| bond | radicals formed | bond dissociation enthalpy (kcal/mol) |
| --- | --- | --- |
| O-P | O=[P](O)OCC(O)CCO + hydroxyl radical, [OH] | 124.3 |
| O-P | O=[P](O)O + [O]CC(O)CCO | 115.4 |
| O-H | [O]P(=O)(O)OCC(O)CCO + hydrogen atom, [H] | 115.0 |
| O-H | [O]C(CCO)COP(=O)(O)O + hydrogen atom, [H] | 109.9 |
| O-H | [O]CCC(O)COP(=O)(O)O + hydrogen atom, [H] | 106.1 |
| C-H | O=P(O)(O)OCC(O)[CH]CO + hydrogen atom, [H] | 100.2 |
| C-H | O=P(O)(O)O[CH]C(O)CCO + hydrogen atom, [H] | 99.6 |
| C-O | [O]P(=O)(O)O + [CH2]C(O)CCO | 97.9 |
| C-H | O=P(O)(O)OCC(O)C[CH]O + hydrogen atom, [H] | 96.5 |
| C-O | O=P(O)(O)OC[CH]CCO + hydroxyl radical, [OH] | 95.9 |
| C-O | [CH2]CC(O)COP(=O)(O)O + hydroxyl radical, [OH] | 95.3 |
| C-H | O=P(O)(O)OC[C](O)CCO + hydrogen atom, [H] | 94.3 |
| C-C | [CH2]OP(=O)(O)O + O[CH]CCO | 90.0 |
| C-C | [CH2]C(O)COP(=O)(O)O + [CH2]O | 88.3 |
| C-C | O=P(O)(O)OC[CH]O + [CH2]CO | 86.1 |

### C=C=CCCN

| bond | radicals formed | bond dissociation enthalpy (kcal/mol) |
| --- | --- | --- |
| N-H | C=C=CCC[NH] + hydrogen atom, [H] | 100.0 |
| C-H | C=C=CC[CH]N + hydrogen atom, [H] | 91.7 |
| C-H | [CH]=C=CCCN + hydrogen atom, [H] | 90.0 |
| C-H | C=C=[C]CCN + hydrogen atom, [H] | 87.6 |
| C-H | C=C=C[CH]CN + hydrogen atom, [H] | 87.6 |
| C-N | [CH2]CC=C=C + amino radical, [NH2] | 86.4 |
| C-C | [CH]=C=C + [CH2]CN | 80.2 |
| C-C | [CH2]C=C=C + [CH2]N | 70.0 |

### CC(=O)NC1CCN(CN)CC1

| bond | radicals formed | bond dissociation enthalpy (kcal/mol) |
| --- | --- | --- |
| N-H | CC(=O)[N]C1CCN(CN)CC1 + hydrogen atom, [H] | 107.4 |
| N-H | CC(=O)NC1CCN(C[NH])CC1 + hydrogen atom, [H] | 101.2 |
| C-H | CC(=O)NC1[CH]CN(CN)CC1 + hydrogen atom, [H] | 100.8 |
| C-H | [CH2]C(=O)NC1CCN(CN)CC1 + hydrogen atom, [H] | 98.6 |
| C-N | acetyl radical, C[C]=O + [NH]C1CCN(CN)CC1 | 97.2 |
| C-N | CC([NH])=O + NCN1CC[CH]CC1 | 96.8 |
| C-H | CC(=O)N[C]1CCN(CN)CC1 + hydrogen atom, [H] | 95.3 |
| C-H | CC(=O)NC1C[CH]N(CN)CC1 + hydrogen atom, [H] | 94.7 |
| C-H | CC(=O)NC1CCN([CH]N)CC1 + hydrogen atom, [H] | 92.3 |
| C-C | methyl radical, [CH3] + NCN1CCC(N[C]=O)CC1 | 88.1 |
| C-N | [CH2]N1CCC(NC(C)=O)CC1 + amino radical, [NH2] | 80.6 |
| C-N | CC(=O)NC1CC[N]CC1 + [CH2]N | 77.3 |